Computed forces (±0.9 kJ/mol/Å), one bond to hydrogen stretched or pressed. Atoms in the order of the SMILES, hydrogens last

molecule             bond    relaxed length (Å)  length (Å)  force on H, away from its neighbour (kJ/mol/Å)  energy above the relaxed shape (kJ/mol)
C/C(=C\C(=O)O)B(O)O  O6–H14  0.966               0.850       841.5                                           42.3